Geometry, calculated (gas phase, Å, at the energy minimum)

**C[S@](=O)[C@H]1CCC=C[C@H]1[SiH3], C7H14OSSi**

Rotational constants (GHz): 1.331, 0.820, 0.606

24
C7H14OSSi
Si 1.07 0.71 1.95
H -0.67 -3.57 1.59
H -2.34 0.40 -0.88
C -0.75 1.54 -1.81
H -1.26 2.50 -1.91
S -1.32 -1.41 0.95
H -1.42 1.42 0.23
C -0.44 -0.42 -0.29
C 1.47 1.10 -0.76
H 2.53 1.32 -0.69
H -0.93 1.00 -2.75
C -0.20 -2.82 0.96
C 0.72 1.76 -1.65
H 2.41 1.31 2.07
C 0.94 0.04 0.17
H 0.76 -2.54 1.37
H 0.05 1.75 2.20
O -2.57 -1.88 0.31
H 1.20 2.49 -2.29
H 0.94 -0.37 2.95
H -0.35 -1.08 -1.17
H -0.11 -3.19 -0.06
H 1.63 -0.81 0.14
C -1.34 0.76 -0.64

**C[S@](=O)[C@H]1CCC=C[C@@H]1[SiH3], C7H14OSSi**

Rotational constants (GHz): 1.272, 0.901, 0.602

24
C7H14OSSi
H 2.68 -1.53 0.87
C -0.78 0.54 -1.40
C -2.20 -1.71 0.32
H -1.16 0.06 -2.31
C 0.44 0.15 0.78
H 0.76 1.52 -2.55
H -2.82 -1.10 -0.32
C 0.80 2.26 -0.54
Si 1.72 -0.87 1.76
H 1.46 2.01 1.42
O 0.19 -2.82 0.47
H -2.00 -1.23 1.27
H -0.45 0.19 1.41
C 0.06 1.77 -1.75
H -2.67 -2.68 0.49
H 2.47 0.14 2.55
H -0.58 2.56 -2.14
H 1.24 3.25 -0.60
S -0.65 -2.08 -0.51
H 1.00 -0.62 -1.15
H 1.12 -1.79 2.74
C 0.07 -0.42 -0.59
C 0.94 1.56 0.58
H -1.64 0.85 -0.81